**Conformers, computed (isolated molecules, atoms numbered as in the SMILES, hydrogens last, ±0.4 kJ/mol)**

CC(=O)N[C@H]1C[C@H](C[C@H](O)C(=O)O)C[C@@H]1C(=O)O

conformer,shape,energy above the lowest (kJ/mol)
1,C1-C2-N4-C5 -177°; C2-N4-C5-C6 178°; C6-C7-C8-C9 78°; C7-C8-C9-O10 -58°; C8-C9-O10-H30 -123°; hydrogen bond O10-H···O12 2.04 Å; hydrogen bond O18-H···O3 1.74 Å,0.00
2,C1-C2-N4-C5 -178°; C2-N4-C5-C6 178°; C6-C7-C8-C9 -79°; C7-C8-C9-O10 55°; C8-C9-O10-H30 -160°; hydrogen bond O18-H···O3 1.73 Å,16.58
3,C1-C2-N4-C5 -178°; C2-N4-C5-C6 174°; C6-C7-C8-C9 180°; C7-C8-C9-O10 -57°; C8-C9-O10-H30 -123°; hydrogen bond O10-H···O12 2.06 Å,16.91
4,C1-C2-N4-C5 -176°; C2-N4-C5-C6 179°; C6-C7-C8-C9 72°; C7-C8-C9-O10 -63°; C8-C9-O10-H30 -120°; hydrogen bond O10-H···O12 2.04 Å,18.16

CC(=O)N[C@H]1C[C@H](C[C@@H](O)C(=O)O)C[C@H]1C(=O)O

conformer,shape,energy above the lowest (kJ/mol)
1,C1-C2-N4-C5 178°; C2-N4-C5-C6 77°; C6-C7-C8-C9 63°; C7-C8-C9-O10 -72°; C8-C9-O10-H30 122°; hydrogen bond N4-H···O17 2.13 Å; hydrogen bond O10-H···O12 2.08 Å,0.00
2,C1-C2-N4-C5 -177°; C2-N4-C5-C6 120°; C6-C7-C8-C9 -176°; C7-C8-C9-O10 173°; C8-C9-O10-H30 99°; hydrogen bond N4-H···O17 2.28 Å; hydrogen bond O10-H···O12 2.13 Å,0.72
3,C1-C2-N4-C5 -176°; C2-N4-C5-C6 -171°; C6-C7-C8-C9 170°; C7-C8-C9-O10 -58°; C8-C9-O10-H30 122°; hydrogen bond O10-H···O12 2.07 Å; hydrogen bond O18-H···O3 1.93 Å,4.03
4,C1-C2-N4-C5 177°; C2-N4-C5-C6 75°; C6-C7-C8-C9 62°; C7-C8-C9-O10 62°; C8-C9-O10-H30 168°; hydrogen bond N4-H···O17 2.11 Å,6.59
5,C1-C2-N4-C5 179°; C2-N4-C5-C6 137°; C6-C7-C8-C9 77°; C7-C8-C9-O10 -59°; C8-C9-O10-H30 166°,7.63

CC(=O)N[C@H]1C[C@H](C[C@@H](O)C(=O)O)C[C@@H]1C(=O)O

conformer,shape,energy above the lowest (kJ/mol)
1,C1-C2-N4-C5 -179°; C2-N4-C5-C6 178°; C6-C7-C8-C9 59°; C7-C8-C9-O10 52°; C8-C9-O10-H30 123°; hydrogen bond O10-H···O12 2.05 Å; hydrogen bond O18-H···O3 1.75 Å,0.00
2,C1-C2-N4-C5 -179°; C2-N4-C5-C6 178°; C6-C7-C8-C9 -40°; C7-C8-C9-O10 -55°; C8-C9-O10-H30 146°; hydrogen bond O10-H···O12 2.12 Å; hydrogen bond O18-H···O3 1.75 Å,19.62
3,C1-C2-N4-C5 -178°; C2-N4-C5-C6 174°; C6-C7-C8-C9 172°; C7-C8-C9-O10 62°; C8-C9-O10-H30 121°; hydrogen bond O10-H···O12 2.05 Å,24.36
4,C1-C2-N4-C5 178°; C2-N4-C5-C6 79°; C6-C7-C8-C9 170°; C7-C8-C9-O10 61°; C8-C9-O10-H30 120°; hydrogen bond O10-H···O12 2.05 Å,26.84
5,C1-C2-N4-C5 -177°; C2-N4-C5-C6 -58°; C6-C7-C8-C9 170°; C7-C8-C9-O10 67°; C8-C9-O10-H30 165°,27.35

CC(=O)N[C@H]1C[C@H](C[C@H]2[C@H](S)[C@H](F)C[C@@H]3CCC[C@@H]32)[C@H](F)N[C@H]1C

conformer,shape,energy above the lowest (kJ/mol)
1,C1-C2-N4-C5 -176°; C2-N4-C5-C6 81°; C6-C7-C8-C9 -17°; C7-C8-C9-C10 163°; C9-C10-S11-H37 174°; N4 on C5 axial; C8 on C7 equatorial; F21 on C20 axial; C24 on C23 equatorial; C8 on C9 axial; S11 on C10 axial; F13 on C12 equatorial; C16 on C15 equatorial; C18 on C19 axial,0.00
2,C1-C2-N4-C5 -175°; C2-N4-C5-C6 137°; C6-C7-C8-C9 54°; C7-C8-C9-C10 52°; C9-C10-S11-H37 27°; N4 on C5 axial; C8 on C7 equatorial; F21 on C20 axial; C24 on C23 equatorial; C8 on C9 axial; S11 on C10 axial; F13 on C12 equatorial; C16 on C15 equatorial; C18 on C19 axial,17.80
3,C1-C2-N4-C5 -179°; C2-N4-C5-C6 139°; C6-C7-C8-C9 146°; C7-C8-C9-C10 66°; C9-C10-S11-H37 -179°,21.43
4,C1-C2-N4-C5 179°; C2-N4-C5-C6 164°; C6-C7-C8-C9 70°; C7-C8-C9-C10 60°; C9-C10-S11-H37 179°,23.89

CC(=O)N[C@H]1C[C@@H](C[C@H]2[C@H](S)[C@H](F)C[C@H]3CCC[C@@H]32)[C@@H](F)N[C@@H]1C

conformer,shape,energy above the lowest (kJ/mol)
1,C1-C2-N4-C5 173°; C2-N4-C5-C6 158°; C6-C7-C8-C9 -167°; C7-C8-C9-C10 106°; C9-C10-S11-H37 -72°,0.00
2,C1-C2-N4-C5 12°; C2-N4-C5-C6 -60°; C6-C7-C8-C9 -73°; C7-C8-C9-C10 143°; C9-C10-S11-H37 -75°; N4 on C5 equatorial; C8 on C7 equatorial; F21 on C20 axial; C24 on C23 equatorial; C8 on C9 equatorial; S11 on C10 equatorial; F13 on C12 axial; C16 on C15 equatorial; C18 on C19 equatorial,4.18
3,C1-C2-N4-C5 -177°; C2-N4-C5-C6 86°; C6-C7-C8-C9 61°; C7-C8-C9-C10 125°; C9-C10-S11-H37 -64°; N4 on C5 equatorial; C8 on C7 equatorial; F21 on C20 axial; C24 on C23 equatorial; C8 on C9 equatorial; S11 on C10 equatorial; F13 on C12 axial; C16 on C15 equatorial; C18 on C19 equatorial,11.33
4,C1-C2-N4-C5 176°; C2-N4-C5-C6 153°; C6-C7-C8-C9 -167°; C7-C8-C9-C10 69°; C9-C10-S11-H37 -179°,20.15
5,C1-C2-N4-C5 -178°; C2-N4-C5-C6 -62°; C6-C7-C8-C9 63°; C7-C8-C9-C10 125°; C9-C10-S11-H37 -63°; N4 on C5 equatorial; C8 on C7 equatorial; F21 on C20 axial; C24 on C23 equatorial; C8 on C9 equatorial; S11 on C10 equatorial; F13 on C12 axial; C16 on C15 equatorial; C18 on C19 equatorial,20.33

CC(=O)N[C@H]1C[C@@H](C[C@H]2[C@@H](S)[C@@H](F)C[C@H]3CCC[C@@H]32)[C@H](F)N[C@H]1C

conformer,shape,energy above the lowest (kJ/mol)
1,C1-C2-N4-C5 -10°; C2-N4-C5-C6 149°; C6-C7-C8-C9 -172°; C7-C8-C9-C10 51°; C9-C10-S11-H37 179°; N4 on C5 equatorial; C8 on C7 equatorial; F21 on C20 equatorial; C24 on C23 axial; C8 on C9 equatorial; S11 on C10 axial; F13 on C12 equatorial; C16 on C15 equatorial; C18 on C19 equatorial,0.00
2,C1-C2-N4-C5 -177°; C2-N4-C5-C6 142°; C6-C7-C8-C9 -178°; C7-C8-C9-C10 54°; C9-C10-S11-H37 54°,0.15
3,C1-C2-N4-C5 -174°; C2-N4-C5-C6 77°; C6-C7-C8-C9 -60°; C7-C8-C9-C10 95°; C9-C10-S11-H37 176°; N4 on C5 equatorial; C8 on C7 equatorial; F21 on C20 equatorial; C24 on C23 axial; C8 on C9 equatorial; S11 on C10 axial; F13 on C12 equatorial; C16 on C15 equatorial; C18 on C19 equatorial,3.77
4,C1-C2-N4-C5 -176°; C2-N4-C5-C6 91°; C6-C7-C8-C9 -172°; C7-C8-C9-C10 53°; C9-C10-S11-H37 -86°; N4 on C5 equatorial; C8 on C7 equatorial; F21 on C20 equatorial; C24 on C23 axial; C8 on C9 equatorial; S11 on C10 axial; F13 on C12 equatorial; C16 on C15 equatorial; C18 on C19 equatorial,5.52
5,C1-C2-N4-C5 173°; C2-N4-C5-C6 -42°; C6-C7-C8-C9 -108°; C7-C8-C9-C10 61°; C9-C10-S11-H37 174°; N4 on C5 equatorial; C8 on C7 equatorial; F21 on C20 equatorial; C24 on C23 axial; C8 on C9 equatorial; S11 on C10 axial; F13 on C12 equatorial; C16 on C15 equatorial; C18 on C19 equatorial,8.20